**Computed reaction enthalpies from bond strengths (isolated molecules, 298.15 K, bond dissociation enthalpies in kcal/mol, ±0.5 kcal/mol)**

CSC1CCN(N)CC1 + hydrogen fluoride (F) -> NF + CSC1CCNCC1
Broken: N-N in CSC1CCN(N)CC1 64.5, F-H in hydrogen fluoride (F) 136.3
Formed: N-F in NF 69.7, N-H in CSC1CCNCC1 95.0
ΔH = 200.8 - 164.7 = 36.1 kcal/mol

CSC1CCN([N+](=O)[O-])CC1 + hydrogen ([H][H]) -> methane (C) + O=[N+]([O-])N1CCC(S)CC1
Broken: C-S in CSC1CCN([N+](=O)[O-])CC1 74.1, H-H in hydrogen ([H][H]) 104.1
Formed: C-H in methane (C) 104.7, S-H in O=[N+]([O-])N1CCC(S)CC1 87.7
ΔH = 178.2 - 192.4 = -14.2 kcal/mol

CSN1CCC(C#N)CC1 + chlorine (ClCl) -> hydrogen chloride (Cl) + CSN1CCC(C#N)C(Cl)C1
Broken: H-C in CSN1CCC(C#N)CC1 101.5, Cl-Cl in chlorine (ClCl) 57.8
Formed: H-Cl in hydrogen chloride (Cl) 103.0, C-Cl in CSN1CCC(C#N)C(Cl)C1 85.4
ΔH = 159.3 - 188.4 = -29.1 kcal/mol

CSN1CCC(C(C)(C)C)CC1 + hydrogen ([H][H]) -> CSN1CCC(C(C)C)CC1 + methane (C)
Broken: C-C in CSN1CCC(C(C)(C)C)CC1 85.8, H-H in hydrogen ([H][H]) 104.1
Formed: C-H in CSN1CCC(C(C)C)CC1 96.6, C-H in methane (C) 104.7
ΔH = 189.9 - 201.3 = -11.4 kcal/mol